**Calculated proton affinities (isolated molecules, 298.15 K, from a machine-learned potential, ±2 kJ/mol)**

**Cc1ccc(C=O)cc1**

| ion formed | atom | proton affinity (kJ/mol) |
| --- | --- | --- |
| Cc1ccc(C=[OH+])cc1 | O | 853 |

**COc1nc(C(F)(F)F)cs1**

| ion formed | atom | proton affinity (kJ/mol) |
| --- | --- | --- |
| COc1[nH+]c(C(F)(F)F)cs1 | N | 872 |
| C[OH+]c1nc(C(F)(F)F)cs1 | O | 701 |

**FC(F)C1OC1[SiH3]**

| ion formed | atom | proton affinity (kJ/mol) |
| --- | --- | --- |
| FC(F)C1[OH+]C1[SiH3] | O | 767 |

**C#CCCC(=O)C(O)c1ccccc1**

| ion formed | atom | proton affinity (kJ/mol) |
| --- | --- | --- |
| C#CCCC(=[OH+])C(O)c1ccccc1 | O | 857 |
| C#CCCC(=O)C([OH2+])c1ccccc1 | O | 836 |

**COC(=O)C1CCCC(N)N1**

| ion formed | atom | proton affinity (kJ/mol) |
| --- | --- | --- |
| COC(=O)C1CCCC(N)[NH2+]1 | N | 971 |
| COC(=[OH+])C1CCCC(N)N1 | O | 883 |

**CSc1cocc1C(C)C**

| ion formed | atom | proton affinity (kJ/mol) |
| --- | --- | --- |
| C[SH+]c1cocc1C(C)C | S | 840 |

**NS(=O)(=O)C1COCO1**

| ion formed | atom | proton affinity (kJ/mol) |
| --- | --- | --- |
| NS(=O)(=[OH+])C1COCO1 | O | 810 |
| NS(=O)(=O)C1C[OH+]CO1 | O | 797 |
| NS(=O)(=O)C1COC[OH+]1 | O | 781 |

**ON=C(S)C1CCCCc2nncc(Sc3nnon3)c21**

| ion formed | atom | proton affinity (kJ/mol) |
| --- | --- | --- |
| ON=C(S)C1CCCCc2[nH+]ncc(Sc3nnon3)c21 | N | 950 |
| ON=C(S)C1CCCCc2n[nH+]cc(Sc3nnon3)c21 | N | 939 |
| O[NH+]=C(S)C1CCCCc2nncc(Sc3nnon3)c21 | N | 874 |
| ON=C([SH2+])C1CCCCc2nncc(Sc3nnon3)c21 | S | 785 |
| [OH2+]N=C(S)C1CCCCc2nncc(Sc3nnon3)c21 | O | 785 |
| ON=C(S)C1CCCCc2nncc(Sc3n[nH+]on3)c21 | N | 739 |
| ON=C(S)C1CCCCc2nncc([SH+]c3nnon3)c21 | S | 731 |

**COC(=O)C(O)C(=O)OCCO**

| ion formed | atom | proton affinity (kJ/mol) |
| --- | --- | --- |
| COC(=O)C(O)C(=[OH+])OCCO | O | 856 |
| COC(=[OH+])C(O)C(=O)OCCO | O | 855 |
| COC(=O)C(O)C(=O)OCC[OH2+] | O | 846 |
| COC(=O)C([OH2+])C(=O)OCCO | O | 835 |
| COC(=O)C(O)C(=O)[OH+]CCO | O | 788 |

**N#CCNCC(F)(F)F**

| ion formed | atom | proton affinity (kJ/mol) |
| --- | --- | --- |
| N#CC[NH2+]CC(F)(F)F | N | 818 |
| [NH+]#CCNCC(F)(F)F | N | 783 |

**COCC(=O)C(=O)S(C)(=O)=O**

| ion formed | atom | proton affinity (kJ/mol) |
| --- | --- | --- |
| C[OH+]CC(=O)C(=O)S(C)(=O)=O | O | 814 |
| COCC(=O)C(=O)S(C)(=O)=[OH+] | O | 814 |
| COCC(=[OH+])C(=O)S(C)(=O)=O | O | 784 |

**CN(CN)S(=O)(=O)C1c2n[nH]nc2CC1C=NO**

| ion formed | atom | proton affinity (kJ/mol) |
| --- | --- | --- |
| CN(C[NH3+])S(=O)(=O)C1c2n[nH]nc2CC1C=NO | N | 937 |
| CN(CN)S(=O)(=O)C1c2n[nH]nc2CC1C=[NH+]O | N | 906 |
| CN(CN)S(=O)(=O)C1c2n[nH][nH+]c2CC1C=NO | N | 859 |